**Enthalpies of homolysis, calculated (gas phase, 298.15 K, some bonds left out, machine-learned potential, ±0.02 eV)**

**Cc1ccnc(O)c1**

{"bond": "C-H", "radicals_formed": "[CH2]c1ccnc(O)c1 + [H]", "enthalpy_of_homolysis_ev": 3.955}
{"bond": "O-H", "radicals_formed": "Cc1ccnc([O])c1 + [H]", "enthalpy_of_homolysis_ev": 4.204}
{"bond": "C-C", "radicals_formed": "[CH3] + Oc1c[c]ccn1", "enthalpy_of_homolysis_ev": 4.507}
{"bond": "C-H", "radicals_formed": "Cc1c[c]nc(O)c1 + [H]", "enthalpy_of_homolysis_ev": 4.706}
{"bond": "C-H", "radicals_formed": "Cc1[c]cnc(O)c1 + [H]", "enthalpy_of_homolysis_ev": 4.972}
{"bond": "C-H", "radicals_formed": "Cc1[c]c(O)ncc1 + [H]", "enthalpy_of_homolysis_ev": 4.978}
{"bond": "C-O", "radicals_formed": "Cc1c[c]ncc1 + [OH]", "enthalpy_of_homolysis_ev": 4.990}

**CC#CCC(C)=O**

{"bond": "C-C", "radicals_formed": "[CH2]C#CC + C[C]=O", "enthalpy_of_homolysis_ev": 3.090}
{"bond": "C-H", "radicals_formed": "CC#C[CH]C(C)=O + [H]", "enthalpy_of_homolysis_ev": 3.586}
{"bond": "C-C", "radicals_formed": "CC#CC[C]=O + [CH3]", "enthalpy_of_homolysis_ev": 3.707}
{"bond": "C-H", "radicals_formed": "[CH2]C#CCC(C)=O + [H]", "enthalpy_of_homolysis_ev": 3.948}
{"bond": "C-H", "radicals_formed": "[CH2]C(=O)CC#CC + [H]", "enthalpy_of_homolysis_ev": 4.162}
{"bond": "C-C", "radicals_formed": "[C]#CC + [CH2]C(C)=O", "enthalpy_of_homolysis_ev": 5.108}
{"bond": "C-C", "radicals_formed": "[CH3] + [C]#CCC(C)=O", "enthalpy_of_homolysis_ev": 5.467}

**CSC(C)(C)CN**

{"bond": "C-S", "radicals_formed": "C[S] + C[C](C)CN", "enthalpy_of_homolysis_ev": 3.122}
{"bond": "C-S", "radicals_formed": "[CH3] + CC(C)([S])CN", "enthalpy_of_homolysis_ev": 3.196}
{"bond": "C-C", "radicals_formed": "CS[C](C)C + [CH2]N", "enthalpy_of_homolysis_ev": 3.303}
{"bond": "C-C", "radicals_formed": "CS[C](C)CN + [CH3]", "enthalpy_of_homolysis_ev": 3.622}
{"bond": "C-N", "radicals_formed": "[CH2]C(C)(C)SC + [NH2]", "enthalpy_of_homolysis_ev": 3.707}
{"bond": "C-H", "radicals_formed": "CSC(C)(C)[CH]N + [H]", "enthalpy_of_homolysis_ev": 3.920}
{"bond": "C-H", "radicals_formed": "[CH2]SC(C)(C)CN + [H]", "enthalpy_of_homolysis_ev": 4.056}
{"bond": "N-H", "radicals_formed": "CSC(C)(C)C[NH] + [H]", "enthalpy_of_homolysis_ev": 4.348}
{"bond": "C-H", "radicals_formed": "[CH2]C(C)(CN)SC + [H]", "enthalpy_of_homolysis_ev": 4.355}

**NCCOC(=O)CS**

{"bond": "C-S", "radicals_formed": "[CH2]C(=O)OCCN + [SH]", "enthalpy_of_homolysis_ev": 3.008}
{"bond": "C-C", "radicals_formed": "[CH2]N + [CH2]OC(=O)CS", "enthalpy_of_homolysis_ev": 3.616}
{"bond": "C-H", "radicals_formed": "NCCOC(=O)[CH]S + [H]", "enthalpy_of_homolysis_ev": 3.652}
{"bond": "C-C", "radicals_formed": "NCCO[C]=O + [CH2]S", "enthalpy_of_homolysis_ev": 3.699}
{"bond": "C-N", "radicals_formed": "[NH2] + [CH2]COC(=O)CS", "enthalpy_of_homolysis_ev": 3.779}
{"bond": "S-H", "radicals_formed": "NCCOC(=O)C[S] + [H]", "enthalpy_of_homolysis_ev": 3.797}
{"bond": "C-O", "radicals_formed": "[CH2]CN + [O]C(=O)CS", "enthalpy_of_homolysis_ev": 3.936}
{"bond": "C-H", "radicals_formed": "N[CH]COC(=O)CS + [H]", "enthalpy_of_homolysis_ev": 3.973}
{"bond": "C-H", "radicals_formed": "NC[CH]OC(=O)CS + [H]", "enthalpy_of_homolysis_ev": 4.288}
{"bond": "C-O", "radicals_formed": "NCC[O] + O=[C]CS", "enthalpy_of_homolysis_ev": 4.306}
{"bond": "N-H", "radicals_formed": "[NH]CCOC(=O)CS + [H]", "enthalpy_of_homolysis_ev": 4.387}

**CC(=CB(O)O)[N+](=O)[O-]**

{"bond": "C-N", "radicals_formed": "C[C]=CB(O)O + O=[N+][O-]", "enthalpy_of_homolysis_ev": 2.918}
{"bond": "C-H", "radicals_formed": "[CH2]C(=CB(O)O)[N+](=O)[O-] + [H]", "enthalpy_of_homolysis_ev": 3.815}
{"bond": "C-H", "radicals_formed": "CC(=[C]B(O)O)[N+](=O)[O-] + [H]", "enthalpy_of_homolysis_ev": 4.538}
{"bond": "C-C", "radicals_formed": "[CH3] + O=[N+]([O-])[C]=CB(O)O", "enthalpy_of_homolysis_ev": 4.557}
{"bond": "O-H", "radicals_formed": "CC(=CB([O])O)[N+](=O)[O-] + [H]", "enthalpy_of_homolysis_ev": 5.062}
{"bond": "C-B", "radicals_formed": "[CH]=C(C)[N+](=O)[O-] + O[B]O", "enthalpy_of_homolysis_ev": 5.131}

**C=CC(=C)[N+](=O)[O-]**

{"bond": "C-N", "radicals_formed": "C=[C]C=C + O=[N+][O-]", "enthalpy_of_homolysis_ev": 2.562}
{"bond": "C-H", "radicals_formed": "C=[C]C(=C)[N+](=O)[O-] + [H]", "enthalpy_of_homolysis_ev": 4.419}
{"bond": "C-H", "radicals_formed": "[CH]=CC(=C)[N+](=O)[O-] + [H]", "enthalpy_of_homolysis_ev": 4.844}
{"bond": "C-H", "radicals_formed": "[CH]=C(C=C)[N+](=O)[O-] + [H]", "enthalpy_of_homolysis_ev": 4.932}
{"bond": "C-C", "radicals_formed": "[CH]=C + C=[C][N+](=O)[O-]", "enthalpy_of_homolysis_ev": 5.161}

**CSCOP(=O)(O)O**

{"bond": "C-S", "radicals_formed": "C[S] + [CH2]OP(=O)(O)O", "enthalpy_of_homolysis_ev": 3.197}
{"bond": "C-S", "radicals_formed": "[CH3] + O=P(O)(O)OC[S]", "enthalpy_of_homolysis_ev": 3.214}
{"bond": "C-O", "radicals_formed": "[CH2]SC + [O]P(=O)(O)O", "enthalpy_of_homolysis_ev": 3.706}
{"bond": "C-H", "radicals_formed": "CS[CH]OP(=O)(O)O + [H]", "enthalpy_of_homolysis_ev": 4.127}
{"bond": "C-H", "radicals_formed": "[CH2]SCOP(=O)(O)O + [H]", "enthalpy_of_homolysis_ev": 4.186}
{"bond": "O-H", "radicals_formed": "CSCOP([O])(=O)O + [H]", "enthalpy_of_homolysis_ev": 4.496}
{"bond": "O-P", "radicals_formed": "CSC[O] + O=[P](O)O", "enthalpy_of_homolysis_ev": 4.797}
{"bond": "O-P", "radicals_formed": "CSCO[P](=O)O + [OH]", "enthalpy_of_homolysis_ev": 5.349}

**O=CN1CCC(Br)C1**

{"bond": "C-Br", "radicals_formed": "O=CN1C[CH]CC1 + [Br]", "enthalpy_of_homolysis_ev": 3.015}
{"bond": "C-H", "radicals_formed": "O=CN1[CH]C(Br)CC1 + [H]", "enthalpy_of_homolysis_ev": 3.763}
{"bond": "C-N", "radicals_formed": "[CH]=O + BrC1CC[N]C1", "enthalpy_of_homolysis_ev": 3.956}
{"bond": "C-H", "radicals_formed": "O=CN1[CH]CC(Br)C1 + [H]", "enthalpy_of_homolysis_ev": 4.007}
{"bond": "C-H", "radicals_formed": "O=[C]N1CCC(Br)C1 + [H]", "enthalpy_of_homolysis_ev": 4.081}
{"bond": "C-H", "radicals_formed": "O=CN1C[CH]C(Br)C1 + [H]", "enthalpy_of_homolysis_ev": 4.193}
{"bond": "C-H", "radicals_formed": "O=CN1CC[C](Br)C1 + [H]", "enthalpy_of_homolysis_ev": 4.270}